**Tautomeric equilibria, calculated (isolated molecules, 298.15 K, ±0.7 kcal/mol)**

tautomer A,tautomer B,ΔH (A to B) (kcal/mol),ΔG (A to B) (kcal/mol)
CS(=O)(=O)C=C(O)c1cccc(S)c1,CS(=O)(=O)CC(=O)c1cccc(S)c1,-3.9,-4.0
CS(=O)(=O)CC(=O)C1=CC=CC(=S)C1,CS(=O)(=O)CC(=O)c1cccc(S)c1,-23.5,-23.6
CS(=O)(=O)C=C(O)C1=CC=CC(=S)C1,CS(=O)(=O)CC(=O)c1cccc(S)c1,-26.9,-27.4
CS(=O)(=O)C=C(O)c1cccc([N+](=O)[O-])c1,CS(=O)(=O)CC(=O)c1cccc([N+](=O)[O-])c1,-3.2,-3.4
CS(=O)(=O)c1cccc(C(O)=CBr)c1,CS(=O)(=O)c1cccc(C(=O)CBr)c1,-7.2,-7.1
CS(=O)(=O)c1cccc(C(=O)C=C(O)O)c1,CS(=O)(=O)c1cccc(C(=O)CC(=O)O)c1,-3.5,-4.3
CS(=O)(=O)c1cccc(C(O)=CC(=O)O)c1,CS(=O)(=O)c1cccc(C(=O)CC(=O)O)c1,2.8,2.1
CS(=O)(=O)c1cccc(C(O)=CC(F)(F)F)c1,CS(=O)(=O)c1cccc(C(=O)CC(F)(F)F)c1,-8.5,-8.4
CS(=O)(=O)c1cccc(C(O)=CC(=N)O)c1,CS(=O)(=O)c1cccc(C(=O)CC(N)=O)c1,-13.2,-14.2
CS(=O)(=O)c1cccc(C(O)=CC(N)=O)c1,CS(=O)(=O)c1cccc(C(=O)CC(N)=O)c1,1.6,1.3
CS(=O)(=O)c1cccc(C(=O)C=C(N)O)c1,CS(=O)(=O)c1cccc(C(=O)CC(N)=O)c1,-2.4,-2.8
CS(=O)(=O)c1cccc(C(=O)CC(=N)O)c1,CS(=O)(=O)c1cccc(C(=O)CC(N)=O)c1,-13.9,-14.1
CS(=O)(=O)c1cccc(C(O)=CC=O)c1,CS(=O)(=O)c1cccc(C(=O)CC=O)c1,4.1,3.1
CS(=O)(=O)c1cccc(C(=O)C=CO)c1,CS(=O)(=O)c1cccc(C(=O)CC=O)c1,4.6,3.7
CS(=O)(=O)c1cccc(C(O)=CCN)c1,CS(=O)(=O)c1cccc(C(=O)CCN)c1,-5.9,-6.3